Bonds broken and formed (calculated, isolated molecules, 298.15 K, bond dissociation enthalpies in kJ/mol, ±2 kJ/mol)

Clc1cccc(OCC2CC2)c1 + methane (C) → methylcyclopropane (CC1CC1) + COc1cccc(Cl)c1; broken C-C in Clc1cccc(OCC2CC2)c1 408.2, C-H in methane (C) 438.0; formed C-C in methylcyclopropane (CC1CC1) 412.3, C-H in COc1cccc(Cl)c1 409.9; ΔH 846.2 - 822.2 = 24.0 kJ/mol